Isomers (computed, gas phase, 298.15 K):

C6H8N2O3 (±0.2 kcal/mol):

isomer: relative enthalpy (kcal/mol)
CC(=O)OC/C(CC#N)=N\O: 0.7
CC(=O)OC/C(CC#N)=N/O: 0.0

C15H19NO3 (±0.3 kcal/mol):

O=C(Oc1ccccn1)[C@H]1CO[C@H]2CCCCC[C@H]21: 1.4
O=C(Oc1ccccn1)[C@H]1CO[C@@H]2CCCCC[C@H]21: 0.7
O=C(Oc1ccccn1)[C@H]1CO[C@H]2CCCCC[C@@H]21: 0.2
O=C(Oc1ccccn1)[C@H]1CO[C@@H]2CCCCC[C@@H]21: 0.0

C11H24NOP (±0.6 kcal/mol):

CP(C)N(O)[C@H]1CCC[C@@H]1C(C)(C)C: 11.7
CO[C@H](C)C[C@@H]1CNCC[C@H]1P(C)C: 0.0

C13H14F3N3O3 (±0.9 kcal/mol):

COc1c(OC(F)(F)F)cc(C(C)C)nc1Nc1cnco1: 6.6
NC(=O)c1cccc(/N=N/[C@H]2CCO[C@H](OC(F)(F)F)C2)c1: 0.0

C3H7NO2 (±0.16 kcal/mol):

NCO/C=C/O: 4.6
NCO/C=C\O: 0.0

C10H13NO2S (±0.2 kcal/mol):

Cc1ccc([C@H](C[S@@](C)=O)N=O)cc1: 0.1
Cc1ccc([C@H](C[S@](C)=O)N=O)cc1: 0.0

C10H12ClNO (±0.6 kcal/mol):

Cc1cc(C=O)cc(Cl)c1N(C)C: 3.8
CC(=O)CN(C)c1ccccc1Cl: 0.0

C11H13NO (±0.2 kcal/mol):

NCc1cccc(/C=C\[C@H]2CO2)c1: 1.7
NCc1cccc(/C=C/[C@H]2CO2)c1: 0.0